Calculated conformers (gas phase, atoms numbered as in the SMILES, hydrogens last, ±0.1 kcal/mol):

C1C[C@@H]2NN[C@@H]3CC[C@]23C1

conformer	shape	energy above the lowest (kcal/mol)
1	differs in other angles	0.00
2	differs in other angles	0.06

C1C[C@@H]2NSC[C@@H]12

conformer	shape	energy above the lowest (kcal/mol)
1	differs in other angles	0.00
2	differs in other angles	2.78

C1C[C@@H]2O[C@@H]2[C@H]2COCC[C@@H]2N1

conformer	shape	energy above the lowest (kcal/mol)
1	C5 on C6 equatorial; N12 on C11 equatorial	0.00
2	C5 on C6 equatorial; N12 on C11 equatorial	1.98
3	C5 on C6 equatorial; N12 on C11 equatorial	2.43
4	differs in other angles	3.75
5	differs in other angles	5.75

C1C[C@@H]2O[C@@H]2CO1

conformer	shape	energy above the lowest (kcal/mol)
1	differs in other angles	0.00
2	differs in other angles	1.11

C1C[C@@H]2O[C@@H]3CC[C@@H]3[C@@H]2N1

conformer	shape	energy above the lowest (kcal/mol)
1	differs in other angles	0.00
2	differs in other angles	0.67
3	differs in other angles	1.12

C1C[C@@H]2O[C@@H]3CC[C@H]3[C@@H]2N1

conformer	shape	energy above the lowest (kcal/mol)
1	differs in other angles	0.00
2	differs in other angles	1.11